Tautomeric equilibria, calculated (gas phase, 298.15 K, from a machine-learned potential, ±0.02 eV)

tautomer A	tautomer B	ΔH (A to B) (eV)	ΔG (A to B) (eV)
CC(O)=Cc1cc(O)oc1O	CC(=O)CC1CC(=O)OC1=O	-1.839	-1.826
CC(=O)Cc1cc(O)oc1O	CC(=O)CC1CC(=O)OC1=O	-1.451	-1.432
CC(=O)CC1=C(O)OC(=O)C1	CC(=O)CC1CC(=O)OC1=O	-0.803	-0.806
C=C(O)CC1CC(=O)OC1=O	CC(=O)CC1CC(=O)OC1=O	-0.538	-0.542
C=C(O)OC(C)CC=[N+]([O-])O	CC(=O)OC(C)CC[N+](=O)[O-]	-1.655	-1.653
CC(=O)OC(C)CC=[N+]([O-])O	CC(=O)OC(C)CC[N+](=O)[O-]	-0.499	-0.511
C=C(O)OC(C)CC[N+](=O)[O-]	CC(=O)OC(C)CC[N+](=O)[O-]	-1.167	-1.176